Computed isomers of C7H6F3NO (gas phase, 298.15 K, from a machine-learned potential, ±0.2 kcal/mol)

| isomer | relative enthalpy (kcal/mol) |
| --- | --- |
| CC#CCC(=O)/N=C\C(F)(F)F | 1.2 |
| CC#CCC(=O)/N=C/C(F)(F)F | 0.0 |